Conformers of CS(=O)(=O)c1ccc(/N=N/[C@H]2C[C@H](B(O)O)[C@H]3C[C@H]3N2)nc1, computed (isolated molecules, atoms numbered as in the SMILES, hydrogens last, from a machine-learned potential, ±0.1 kcal/mol)

conformer: shape | relative energy (kcal/mol)
1: C1-S2-C5-C6 94°; C7-C8-N9-N10 33°; N9-N10-C11-C12 -104°; C12-C13-B14-O15 -157°; C13-B14-O15-H32 -177° | 0.00
2: C1-S2-C5-C6 -91°; C7-C8-N9-N10 33°; N9-N10-C11-C12 -106°; C12-C13-B14-O15 -168°; C13-B14-O15-H32 -178° | 0.04
3: C1-S2-C5-C6 90°; C7-C8-N9-N10 -35°; N9-N10-C11-C12 136°; C12-C13-B14-O15 22°; C13-B14-O15-H32 -2° | 0.47
4: C1-S2-C5-C6 -90°; C7-C8-N9-N10 -136°; N9-N10-C11-C12 107°; C12-C13-B14-O15 -157°; C13-B14-O15-H32 -177° | 1.77
5: C1-S2-C5-C6 -91°; C7-C8-N9-N10 -32°; N9-N10-C11-C12 105°; C12-C13-B14-O15 -89°; C13-B14-O15-H32 177° | 2.80